Distorted molecules, calculated positions (Å) and forces (eV/Å, ±0.009). Atoms in the order of the SMILES, hydrogens last

**C=C[C@@H](O/C=C/C(F)(F)F)C(C)=O**

Energy above the relaxed shape: 2.92 eV

atom x y z Fx Fy Fz
C1 -1.56 0.28 -2.86 0.03 -0.04 0.07
C2 -1.59 -0.59 -1.86 -0.16 -0.17 0.06
C3 -0.62 -0.60 -0.71 -1.83 -0.37 -0.99
O4 0.36 0.40 -0.93 -3.40 -1.79 -0.74
C5 1.22 0.14 -0.03 6.60 12.48 -7.85
C6 1.65 -0.46 0.91 0.66 -7.18 7.84
C7 2.89 -0.35 1.72 0.45 0.54 -0.18
F8 2.61 -0.09 3.01 -0.12 -0.05 -0.19
F9 3.60 -1.48 1.70 -0.20 0.06 -0.09
F10 3.70 0.63 1.29 -0.15 -0.17 0.06
C11 -1.43 -0.35 0.57 -0.09 0.03 0.02
C12 -1.64 1.07 0.99 -0.02 0.01 -0.02
O13 -1.90 -1.30 1.16 0.02 -0.02 -0.04
H14 -0.80 1.04 -2.93 0.02 0.04 -0.01
H15 -2.30 0.22 -3.65 0.01 0.01 -0.01
H16 -2.35 -1.36 -1.80 -0.03 0.00 -0.04
H17 -0.16 -1.58 -0.62 0.01 0.00 -0.05
H18 2.14 1.14 -0.37 -2.09 -2.63 1.15
H19 0.98 -1.25 1.22 0.28 -0.78 1.00
H20 -0.71 1.48 1.38 0.01 0.03 0.01
H21 -1.93 1.68 0.13 0.00 0.00 0.02
H22 -2.40 1.11 1.76 0.01 0.00 -0.01

**COc1ccc(CC(=O)/C=C(/O)C2CC2)cc1**

Energy above the relaxed shape: 0.56 eV

atom x y z Fx Fy Fz
C1 0.05 -3.98 3.60 -0.17 -1.32 1.52
O2 1.04 -3.00 3.57 0.65 0.12 0.15
C3 0.71 -1.85 2.96 -0.36 1.84 -0.53
C4 1.71 -0.83 2.96 0.10 -1.09 -0.28
C5 1.48 0.40 2.33 -0.22 -1.93 0.99
C6 0.24 0.68 1.81 -1.29 0.52 -0.73
C7 -0.03 2.02 1.17 -0.52 0.57 -0.47
C8 -0.47 1.92 -0.29 -1.49 -0.62 -0.04
O9 -1.61 2.27 -0.63 0.85 0.16 0.56
C10 0.43 1.23 -1.17 1.08 -0.10 -0.67
C11 0.29 1.03 -2.52 0.34 0.15 1.95
O12 1.26 0.44 -3.21 0.19 -0.38 -1.22
C13 -0.85 1.40 -3.29 -2.05 1.23 -0.34
C14 -1.30 0.53 -4.46 0.24 -0.58 0.33
C15 -0.67 1.83 -4.73 1.58 0.55 -1.17
C16 -0.79 -0.27 1.83 1.47 -1.59 0.74
C17 -0.55 -1.57 2.37 3.30 3.53 0.14
H18 -0.85 -3.64 4.14 0.39 -0.13 -0.20
H19 0.50 -4.86 4.16 -0.62 1.08 -0.83
H20 -0.23 -4.28 2.60 -0.13 -0.28 -0.48
H21 2.69 -1.12 3.36 -0.60 0.41 -0.16
H22 2.26 1.10 2.31 0.76 0.87 -0.08
H23 -0.82 2.58 1.66 0.12 -0.15 0.17
H24 0.87 2.62 1.18 0.34 0.16 0.15
H25 1.39 0.90 -0.74 -0.33 0.08 -0.03
H26 2.00 0.19 -2.67 0.16 0.01 0.46
H27 -1.65 1.95 -2.76 0.96 -0.74 -0.29
H28 -2.35 0.41 -4.58 -0.34 -0.01 -0.02
H29 -0.71 -0.37 -4.59 -0.06 0.15 -0.18
H30 -1.25 2.66 -5.12 -0.08 -0.26 0.36
H31 0.37 1.83 -5.13 -0.97 -0.12 0.48
H32 -1.74 -0.09 1.40 -0.56 0.38 -0.26
H33 -1.30 -2.23 2.41 -2.73 -2.51 0.01